# Reaction enthalpies from bond strengths (calculated, isolated molecules, 298.15 K, bond dissociation enthalpies in kJ/mol, machine-learned potential, ±2 kJ/mol)

CC(C)(C)COC(=O)CC#N + hydrogen fluoride (F) -> fluoromethane (CF) + CC(C)COC(=O)CC#N
Broken: C-C in CC(C)(C)COC(=O)CC#N 368.0, F-H in hydrogen fluoride (F) 570.3
Formed: C-F in fluoromethane (CF) 461.5, C-H in CC(C)COC(=O)CC#N 406.4
ΔH = 938.3 - 867.9 = 70.4 kJ/mol